Reaction thermochemistry, computed (gas phase, 298.15 K, ±3 kJ/mol):

reaction: reaction enthalpy (kJ/mol); Gibbs energy of reaction (kJ/mol)
- CC1CSC1S(N)(=O)=O + ClCl = CC1CSC1(Cl)S(N)(=O)=O + Cl: -114.2; -108.7
- CC1CSC1S(N)(=O)=O + OO = CC1CS(=O)C1S(N)(=O)=O + O: -215.9; -212.1
- CC1CSC1S(N)(=O)=O + ClCl = CC1(Cl)CSC1S(N)(=O)=O + Cl: -119.8; -113.9
- CC1CSCC(OCOCS(C)(=O)=O)C1 + OO = CC1CC(OCOCS(C)(=O)=O)CS(=O)C1 + O: -207.3; -201.1
- CC1CSCC(OCOCS(C)(=O)=O)C1 + ClCl = CC1CSCC(OC(Cl)OCS(C)(=O)=O)C1 + Cl: -119.6; -116.3
- CC1CSCC(OCOCS(C)(=O)=O)C1 + ClCl = CC1CSCC(OCOC(Cl)S(C)(=O)=O)C1 + Cl: -107.6; -101.9
- CC1CSCC1C(N)=O + O = CC1CSCC1C(=O)O + N: 7.0; 4.8
- CC1CSCC1C(N)=O + ClCl = CC1C(Cl)SCC1C(N)=O + Cl: -124.8; -125.6
- CC1CSCC1C(N)=O + OO = CC1CS(=O)CC1C(N)=O + O: -228.9; -221.8
- CC1CSCC1C(N)=O + C = CC1CSCC1C + NC=O: 34.7; 24.4
- CC1CSCCC1C(N)Nc1nc(C(=O)O)no1 + CO = COC(=O)c1noc(NC(N)C2CCSCC2C)n1 + O: -9.5; -2.2
- CC1CSCCC1C(N)Nc1nc(C(=O)O)no1 + ClCl = NC(Nc1nc(C(=O)O)no1)C1CCSCC1CCl + Cl: -110.5; -107.0
- CC1CSCCC1C(N)Nc1nc(C(=O)O)no1 + OO = CC1CS(=O)CCC1C(N)Nc1nc(C(=O)O)no1 + O: -208.6; -201.4
- CC1CSCCC1C(N)Nc1nc(C(=O)O)no1 + C = CC1CCSCC1C + NCNc1nc(C(=O)O)no1: 21.2; 6.9